Relaxed molecules, calculated positions (Å). Atoms in the order of the SMILES, hydrogens last

atom x y z
C1 -1.456 0.394 1.528
N2 -1.219 -0.202 0.432
C3 -0.133 0.273 -0.325
O4 -0.009 1.424 -0.673
C5 0.845 -0.793 -0.746
O6 1.910 -0.243 -1.464
H7 -2.303 0.077 2.125
H8 -0.839 1.214 1.895
H9 1.205 -1.305 0.150
H10 0.299 -1.530 -1.341
H11 1.699 0.692 -1.581

SMILES: C=NC(=O)CO

---

atom x y z
C1 -5.620 0.663 -1.699
O2 -4.757 1.095 -0.666
C3 -3.616 0.376 -0.480
C4 -2.785 0.816 0.553
C5 -1.600 0.154 0.817
C6 -1.209 -0.961 0.066
C7 0.068 -1.660 0.378
C8 0.917 -2.235 -0.712
C9 1.387 -1.002 0.025
C10 2.518 -1.117 0.959
C11 3.424 -0.170 1.236
C12 3.476 1.188 0.669
C13 4.825 1.783 0.342
C14 4.049 2.299 1.515
C15 -2.048 -1.386 -0.954
C16 -3.248 -0.729 -1.238
H17 -5.969 -0.355 -1.522
H18 -5.127 0.712 -2.672
H19 -6.465 1.342 -1.686
H20 -3.087 1.679 1.129
H21 -0.957 0.507 1.614
H22 0.080 -2.203 1.317
H23 0.585 -2.101 -1.731
H24 1.442 -3.158 -0.519
H25 1.294 -0.075 -0.522
H26 2.612 -2.073 1.464
H27 4.210 -0.410 1.946
H28 2.667 1.470 0.012
H29 4.896 2.407 -0.536
H30 5.691 1.169 0.539
H31 4.395 2.034 2.503
H32 3.596 3.276 1.437
H33 -1.772 -2.249 -1.544
H34 -3.870 -1.089 -2.041

SMILES: COc1ccc([C@H]2C[C@@H]2/C=C\C2CC2)cc1

---

atom x y z
C1 1.060 -0.570 2.591
C2 -0.028 0.337 2.031
C3 -0.556 1.289 3.097
C4 0.486 1.156 0.863
O5 0.982 0.326 -0.204
C6 0.053 -0.132 -1.033
O7 -1.128 0.099 -0.990
O8 0.661 -0.903 -1.943
C9 -0.213 -1.480 -2.921
C10 -0.512 -0.467 -4.003
Cl11 -1.477 -1.255 -5.275
H12 0.672 -1.172 3.412
H13 1.450 -1.242 1.829
H14 1.890 0.025 2.974
H15 -0.856 -0.274 1.665
H16 -0.951 0.734 3.947
H17 -1.352 1.923 2.708
H18 0.244 1.934 3.466
H19 -0.291 1.808 0.471
H20 1.348 1.750 1.163
H21 -1.132 -1.818 -2.449
H22 0.333 -2.325 -3.328
H23 -1.092 0.362 -3.613
H24 0.405 -0.106 -4.460

SMILES: CC(C)COC(=O)OCCCl